Bond dissociation enthalpy by substituent (calculated, gas phase, 298.15 K, ±0.02 eV)

substituent: molecule | product | bond dissociation enthalpy (eV)
ethynyl: C#CCCCCBr | C#C[CH]CCCBr + [H] | 3.857
carboxy: O=C(O)CCCCBr | O=C(O)[CH]CCCBr + [H] | 4.092
methoxycarbonyl: COC(=O)CCCCBr | COC(=O)[CH]CCCBr + [H] | 4.094
benzyl: BrCCCCCc1ccccc1 | BrCCC[CH]Cc1ccccc1 + [H] | 4.301
sulfooxy: O=S(=O)(O)OCCCCBr | O=S(=O)(O)O[CH]CCCBr + [H] | 4.343

phenyl: SCCCCCc1ccccc1 | SCCCC[CH]c1ccccc1 + [H] | 3.821
acetamido: CC(=O)NCCCCCS | CC(=O)N[CH]CCCCS + [H] | 4.090
nitro: O=[N+]([O-])CCCCCS | O=[N+]([O-])[CH]CCCCS + [H] | 4.186
isopropyl: CC(C)CCCCCS | CC(C)[CH]CCCCS + [H] | 4.284
methylsulfonyl: CS(=O)(=O)CCCCCS | CS(=O)(=O)[CH]CCCCS + [H] | 4.326

carboxy: NCC1CCN(C(=O)O)C(=O)C1 | NCC1[CH]C(=O)N(C(=O)O)CC1 + [H] | 4.007
vinyl: C=CN1CCC(CN)CC1=O | C=CN1CCC(CN)[CH]C1=O + [H] | 4.058
methoxy: CON1CCC(CN)CC1=O | CON1CCC(CN)[CH]C1=O + [H] | 4.079
methyl: CN1CCC(CN)CC1=O | CN1CCC(CN)[CH]C1=O + [H] | 4.088
bromo: NCC1CCN(Br)C(=O)C1 | NCC1[CH]C(=O)N(Br)CC1 + [H] | 4.098